Enthalpies of homolysis (calculated, gas phase, 298.15 K, some bonds left out, ±0.02 eV)

N#CC(N)C(=O)NCN:

| bond | radicals formed | enthalpy of homolysis (eV) |
| --- | --- | --- |
| C-C | [C]#N + N[CH]C(=O)NCN | 4.459 |
| C-N | N#C[CH]C(=O)NCN + [NH2] (amino radical) | 3.253 |
| C-C | N#C[CH]N + NCN[C]=O | 3.029 |
| C-N | N#CC(N)[C]=O + [NH]CN | 4.362 |
| C-N | N#CC(N)C([NH])=O + [CH2]N | 4.128 |
| C-N | [CH2]NC(=O)C(N)C#N + [NH2] (amino radical) | 3.592 |
| C-H | N#C[C](N)C(=O)NCN + [H] (hydrogen atom) | 3.173 |
| N-H | N#CC([NH])C(=O)NCN + [H] (hydrogen atom) | 4.439 |
| N-H | N#CC(N)C(=O)[N]CN + [H] (hydrogen atom) | 4.747 |
| C-H | N#CC(N)C(=O)N[CH]N + [H] (hydrogen atom) | 4.035 |
| N-H | N#CC(N)C(=O)NC[NH] + [H] (hydrogen atom) | 4.429 |

C#CC=CCC(=O)O:

| bond | radicals formed | enthalpy of homolysis (eV) |
| --- | --- | --- |
| C-C | [C]#C + [CH]=CCC(=O)O | 6.032 |
| C-C | [CH]=CC#C + [CH2]C(=O)O | 4.320 |
| C-C | C#CC=C[CH2] + O=[C]O | 3.210 |
| C-O | C#CC=CC[C]=O + [OH] (hydroxyl radical) | 4.742 |
| C-H | [C]#CC=CCC(=O)O + [H] (hydrogen atom) | 5.719 |
| C-H | C#C[C]=CCC(=O)O + [H] (hydrogen atom) | 4.460 |
| C-H | C#CC=[C]CC(=O)O + [H] (hydrogen atom) | 4.857 |
| C-H | C#CC=C[CH]C(=O)O + [H] (hydrogen atom) | 3.423 |
| O-H | C#CC=CCC([O])=O + [H] (hydrogen atom) | 4.773 |

CC(=O)C=CON=O:

| bond | radicals formed | enthalpy of homolysis (eV) |
| --- | --- | --- |
| C-C | [CH3] (methyl radical) + O=[C]C=CON=O | 3.642 |
| C-C | C[C]=O (acetyl radical) + [CH]=CON=O | 4.318 |
| C-O | [CH]=CC(C)=O + [O]N=O | 3.156 |
| N-O | CC(=O)C=C[O] + [N]=O | 0.809 |
| C-H | [CH2]C(=O)C=CON=O + [H] (hydrogen atom) | 4.164 |
| C-H | CC(=O)[C]=CON=O + [H] (hydrogen atom) | 4.932 |

C1CC2CCNCC2C1:

| bond | radicals formed | enthalpy of homolysis (eV) |
| --- | --- | --- |
| C-H | [CH]1CC2CCNCC2C1 + [H] (hydrogen atom) | 4.164 |
| C-H | [CH]1CCC2CNCCC12 + [H] (hydrogen atom) | 4.215 |
| C-H | C1C[C]2CCNCC2C1 + [H] (hydrogen atom) | 4.109 |
| C-H | [CH]1CNCC2CCCC12 + [H] (hydrogen atom) | 4.327 |
| C-H | [CH]1CC2CCCC2CN1 + [H] (hydrogen atom) | 3.983 |
| N-H | C1CC2CC[N]CC2C1 + [H] (hydrogen atom) | 4.135 |
| C-H | [CH]1NCCC2CCCC12 + [H] (hydrogen atom) | 3.971 |
| C-H | C1C[C]2CNCCC2C1 + [H] (hydrogen atom) | 4.181 |
| C-H | [CH]1CCC2CCNCC12 + [H] (hydrogen atom) | 4.211 |

C=CC(N)C(=O)NCS:

| bond | radicals formed | enthalpy of homolysis (eV) |
| --- | --- | --- |
| C-C | [CH]=C (vinyl radical) + N[CH]C(=O)NCS | 3.777 |
| C-N | C=C[CH]C(=O)NCS + [NH2] (amino radical) | 3.027 |
| C-C | C=C[CH]N + O=[C]NCS | 2.974 |
| C-N | C=CC(N)[C]=O + [NH]CS | 4.257 |
| C-N | C=CC(N)C([NH])=O + [CH2]S | 4.047 |
| C-S | [CH2]NC(=O)C(N)C=C + [SH] (sulfanyl radical) | 2.970 |
| C-H | [CH]=CC(N)C(=O)NCS + [H] (hydrogen atom) | 4.788 |
| C-H | C=[C]C(N)C(=O)NCS + [H] (hydrogen atom) | 4.776 |
| C-H | C=C[C](N)C(=O)NCS + [H] (hydrogen atom) | 3.237 |
| N-H | C=CC([NH])C(=O)NCS + [H] (hydrogen atom) | 4.390 |
| N-H | C=CC(N)C(=O)[N]CS + [H] (hydrogen atom) | 4.744 |
| C-H | C=CC(N)C(=O)N[CH]S + [H] (hydrogen atom) | 3.976 |
| S-H | C=CC(N)C(=O)NC[S] + [H] (hydrogen atom) | 3.831 |

CC(=O)OCC(C)Cl:

| bond | radicals formed | enthalpy of homolysis (eV) |
| --- | --- | --- |
| C-C | [CH3] (methyl radical) + CC(Cl)CO[C]=O | 4.108 |
| C-O | C[C]=O (acetyl radical) + CC(Cl)C[O] | 4.304 |
| C-O | CC([O])=O + [CH2]C(C)Cl | 3.819 |
| C-C | [CH2]OC(C)=O + C[CH]Cl | 3.783 |
| C-C | CC(=O)OC[CH]Cl + [CH3] (methyl radical) | 3.861 |
| C-Cl | C[CH]COC(C)=O + [Cl] (chlorine atom) | 3.681 |
| C-H | [CH2]C(=O)OCC(C)Cl + [H] (hydrogen atom) | 4.274 |
| C-H | CC(=O)O[CH]C(C)Cl + [H] (hydrogen atom) | 4.199 |
| C-H | C[C](Cl)COC(C)=O + [H] (hydrogen atom) | 4.170 |
| C-H | [CH2]C(Cl)COC(C)=O + [H] (hydrogen atom) | 4.419 |

O=CC=CCF:

| bond | radicals formed | enthalpy of homolysis (eV) |
| --- | --- | --- |
| C-C | [CH]=O (formyl radical) + [CH]=CCF | 4.233 |
| C-C | [CH]=CC=O + [CH2]F | 4.473 |
| C-F | [CH2]C=CC=O + [F] (fluorine atom) | 4.082 |
| C-H | O=[C]C=CCF + [H] (hydrogen atom) | 3.919 |
| C-H | O=C[C]=CCF + [H] (hydrogen atom) | 4.806 |
| C-H | O=CC=[C]CF + [H] (hydrogen atom) | 4.808 |
| C-H | O=CC=C[CH]F + [H] (hydrogen atom) | 3.536 |

O=C=CC=CCO:

| bond | radicals formed | enthalpy of homolysis (eV) |
| --- | --- | --- |
| C-C | [CH]=C=O + [CH]=CCO | 4.663 |
| C-C | [CH]=CC=C=O + [CH2]O | 4.290 |
| C-O | [CH2]C=CC=C=O + [OH] (hydroxyl radical) | 3.284 |
| C-H | O=C=[C]C=CCO + [H] (hydrogen atom) | 4.167 |
| C-H | O=C=C[C]=CCO + [H] (hydrogen atom) | 4.614 |
| C-H | O=C=CC=[C]CO + [H] (hydrogen atom) | 4.802 |
| C-H | O=C=CC=C[CH]O + [H] (hydrogen atom) | 3.375 |
| O-H | [O]CC=CC=C=O + [H] (hydrogen atom) | 4.590 |